Calculated conformers (isolated molecules, atoms numbered as in the SMILES, hydrogens last, from a machine-learned potential, ±0.4 kJ/mol)

C/C(OC(F)(F)F)=C(/Cl)c1nnc(C(=O)O)c2c1CCCC2

| conformer | shape | energy above the lowest (kJ/mol) |
| --- | --- | --- |
| 1 | C1-C2-O3-C4 66°; C2-O3-C4-F5 -76°; C2-C8-C10-N11 68°; N12-C13-C14-O15 -176°; C13-C14-O16-H26 -1°; hydrogen bond O16-H···N12 1.91 Å | 0.0 |
| 2 | C1-C2-O3-C4 71°; C2-O3-C4-F5 -74°; C2-C8-C10-N11 69°; N12-C13-C14-O15 -176°; C13-C14-O16-H26 -1°; hydrogen bond O16-H···N12 1.91 Å | 0.1 |
| 3 | C1-C2-O3-C4 76°; C2-O3-C4-F5 168°; C2-C8-C10-N11 81°; N12-C13-C14-O15 176°; C13-C14-O16-H26 1°; hydrogen bond O16-H···N12 1.91 Å | 1.9 |
| 4 | C1-C2-O3-C4 80°; C2-O3-C4-F5 51°; C2-C8-C10-N11 84°; N12-C13-C14-O15 176°; C13-C14-O16-H26 1°; hydrogen bond O16-H···N12 1.91 Å | 2.0 |
| 5 | C1-C2-O3-C4 -80°; C2-O3-C4-F5 69°; C2-C8-C10-N11 76°; N12-C13-C14-O15 177°; C13-C14-O16-H26 1°; hydrogen bond O16-H···N12 1.91 Å | 3.6 |

C/C(OC(F)(F)F)=C(\Cl)c1nnc(C(=O)O)c2c1CCCC2

| conformer | shape | energy above the lowest (kJ/mol) |
| --- | --- | --- |
| 1 | C1-C2-O3-C4 -59°; C2-O3-C4-F5 77°; C2-C8-C10-N11 -103°; N12-C13-C14-O15 -176°; C13-C14-O16-H26 -1°; hydrogen bond O16-H···N12 1.91 Å | 0.0 |
| 2 | C1-C2-O3-C4 79°; C2-O3-C4-F5 176°; C2-C8-C10-N11 110°; N12-C13-C14-O15 177°; C13-C14-O16-H26 1°; hydrogen bond O16-H···N12 1.91 Å | 0.1 |
| 3 | C1-C2-O3-C4 -62°; C2-O3-C4-F5 76°; C2-C8-C10-N11 77°; N12-C13-C14-O15 -177°; C13-C14-O16-H26 -1°; hydrogen bond O16-H···N12 1.90 Å | 0.4 |
| 4 | C1-C2-O3-C4 -57°; C2-O3-C4-F5 79°; C2-C8-C10-N11 -71°; N12-C13-C14-O15 177°; C13-C14-O16-H26 1°; hydrogen bond O16-H···N12 1.91 Å | 0.4 |
| 5 | C1-C2-O3-C4 64°; C2-O3-C4-F5 167°; C2-C8-C10-N11 97°; N12-C13-C14-O15 -176°; C13-C14-O16-H26 -1°; hydrogen bond O16-H···N12 1.91 Å | 1.8 |